**Geometry and vibrations (calculated, gas phase, Å, at the energy minimum)**

CCCCCC=O, C6H12O

19
CCCCCC=O C6H12O
C -1.3067 0.4010 2.5197
C -1.2821 -0.2564 1.1479
C -0.1642 0.2769 0.2643
C -0.1497 -0.3716 -1.1133
C 0.9679 0.1488 -2.0016
C 2.3382 -0.3371 -1.6192
O 2.5617 -1.1514 -0.7567
H -0.3682 0.2296 3.0473
H -1.4447 1.4791 2.4314
H -2.1141 0.0100 3.1370
H -1.1607 -1.3365 1.2588
H -2.2413 -0.1031 0.6465
H -0.2768 1.3602 0.1525
H 0.7964 0.1068 0.7548
H -0.0397 -1.4516 -1.0018
H -1.1083 -0.1954 -1.6053
H 0.9965 1.2432 -2.0109
H 0.8244 -0.1449 -3.0466
H 3.1715 0.0924 -2.2048

Frequencies (harmonic, cm-1): 71, 72, 128, 142, 200, 239, 265, 387, 396, 664, 707, 742, 808, 876, 905, 947, 970, 1041, 1068, 1095, 1147, 1159, 1236, 1257, 1305, 1323, 1342, 1376, 1391, 1413, 1417, 1424, 1454, 1487, 1494, 1505, 1508, 1517, 1782, 2920, 3013, 3019, 3026, 3034, 3039, 3054, 3057, 3073, 3093, 3108, 3115
Zero-point energy: 447.5 kJ/mol
Entropy at 298.15 K (vibrations below 60 cm^-1 counted as 60): 384.1 J/(mol K)
Rotational constants (GHz): 5.452, 1.156, 1.041

CC(=O)OCC(=O)/N=C\[S@@](C)=O, C6H9NO4S

21
CC(=O)OCC(=O)/N=C\[S@@](C)=O C6H9NO4S
C -1.4652 -1.2117 -2.4963
C -0.4792 -1.0419 -1.3824
O -0.7007 -1.2512 -0.2159
O 0.7000 -0.6013 -1.8537
C 1.7366 -0.3702 -0.8953
C 1.7532 1.0640 -0.3981
O 2.7648 1.7042 -0.2936
N 0.4797 1.6559 -0.2265
C -0.1349 1.7675 0.8622
S 0.4719 1.1219 2.4425
C -1.0015 0.1279 2.7399
O 1.5808 0.2009 2.1181
H -1.0063 -1.7316 -3.3326
H -2.3307 -1.7539 -2.1332
H -1.7694 -0.2256 -2.8442
H 2.6756 -0.5561 -1.4050
H 1.6179 -1.0244 -0.0341
H -1.0834 2.3001 0.9144
H -1.1028 -0.5921 1.9317
H -0.8395 -0.3680 3.6932
H -1.8668 0.7858 2.8089

Frequencies (harmonic, cm-1): 44, 58, 80, 87, 100, 119, 142, 170, 208, 232, 266, 298, 325, 362, 416, 486, 520, 596, 607, 654, 671, 692, 764, 770, 866, 884, 959, 993, 1000, 1046, 1072, 1095, 1127, 1202, 1271, 1313, 1328, 1341, 1380, 1413, 1457, 1477, 1481, 1482, 1488, 1719, 1786, 1794, 3046, 3067, 3097, 3104, 3145, 3152, 3172, 3175, 3183
Zero-point energy: 405.4 kJ/mol
Entropy at 298.15 K (vibrations below 60 cm^-1 counted as 60): 486.0 J/(mol K)
Rotational constants (GHz): 1.171, 0.671, 0.511

COC(=O)/C=C(\Oc1ccccc1)C1CC1, C13H14O3

30
COC(=O)/C=C(\Oc1ccccc1)C1CC1 C13H14O3
C 1.4242 -4.6784 -1.3322
O 1.7504 -3.5317 -0.5456
C 0.9790 -2.4481 -0.8048
O 0.0952 -2.4593 -1.6241
C 1.3878 -1.3422 0.0713
C 0.9098 -0.0887 0.0031
O 0.1271 0.2755 -1.0501
C -0.9401 1.1161 -0.8139
C -1.1261 2.1779 -1.6876
C -2.2305 3.0060 -1.5226
C -3.1358 2.7745 -0.4922
C -2.9380 1.7020 0.3714
C -1.8417 0.8627 0.2118
C 1.2347 0.9935 0.9589
C 0.7403 0.9189 2.3878
C 2.2007 0.7984 2.0939
H 2.1293 -5.4464 -1.0358
H 0.4034 -4.9973 -1.1349
H 1.5232 -4.4536 -2.3911
H 2.1281 -1.5783 0.8176
H -0.4124 2.3365 -2.4828
H -2.3817 3.8342 -2.2006
H -3.9931 3.4201 -0.3682
H -3.6457 1.5073 1.1646
H -1.6892 0.0110 0.8596
H 1.2161 1.9776 0.5110
H 0.3670 1.8281 2.8333
H 0.2171 0.0148 2.6613
H 2.8384 1.6369 2.3264
H 2.6628 -0.1683 2.2144

Frequencies (harmonic, cm-1): 16, 22, 30, 60, 88, 99, 117, 158, 187, 203, 260, 268, 300, 360, 403, 420, 466, 478, 520, 569, 623, 685, 706, 737, 751, 764, 781, 809, 840, 842, 845, 879, 918, 930, 954, 969, 982, 1001, 1020, 1043, 1055, 1056, 1086, 1094, 1117, 1132, 1170, 1174, 1183, 1186, 1205, 1218, 1224, 1244, 1264, 1319, 1348, 1365, 1434, 1473, 1476, 1490, 1495, 1509, 1516, 1528, 1641, 1645, 1706, 1784, 3061, 3140, 3146, 3159, 3173, 3175, 3184, 3191, 3201, 3208, 3214, 3234, 3239, 3253
Zero-point energy: 638.9 kJ/mol
Entropy at 298.15 K (vibrations below 60 cm^-1 counted as 60): 522.3 J/(mol K)
Rotational constants (GHz): 0.839, 0.318, 0.259

CS[C@@]1(Oc2ccccc2)C[C@@H](S)[C@@H]2COCN[C@@]2(C(F)(F)F)C1, C16H20F3NO2S2

44
CS[C@@]1(Oc2ccccc2)C[C@@H](S)[C@@H]2COCN[C@@]2(C(F)(F)F)C1 C16H20F3NO2S2
C 2.8593 -0.4341 2.4191
S 1.0897 -0.6924 2.6460
C 0.4776 -0.2256 0.9788
O 1.0939 -1.0000 -0.0468
C 0.7884 -2.3462 -0.1499
C 1.4719 -3.2854 0.6153
C 1.2044 -4.6388 0.4392
C 0.2673 -5.0567 -0.4989
C -0.3969 -4.1130 -1.2738
C -0.1368 -2.7577 -1.1036
C -1.0401 -0.4147 1.0548
C -1.8262 0.2587 -0.0729
S -3.6090 0.0310 0.2075
C -1.4107 1.7267 -0.1667
C -2.2347 2.6705 -1.0323
O -1.8699 4.0022 -0.6973
C -0.5094 4.2559 -1.0009
N 0.4346 3.3498 -0.3729
C 0.0988 1.9201 -0.4427
C 0.5906 1.4418 -1.8331
F 0.0716 0.2683 -2.2139
F 0.2703 2.3007 -2.8125
F 1.9157 1.3192 -1.8564
C 0.8763 1.2198 0.6824
H 3.3603 -0.9809 3.2143
H 3.1700 -0.8359 1.4566
H 3.1266 0.6171 2.4871
H 2.2054 -2.9593 1.3355
H 1.7372 -5.3672 1.0341
H 0.0662 -6.1096 -0.6339
H -1.1146 -4.4283 -2.0177
H -0.6268 -2.0209 -1.7215
H -1.3742 0.0228 1.9996
H -1.2715 -1.4785 1.0979
H -1.6644 -0.2580 -1.0147
H -3.6538 0.6638 1.3879
H -1.5308 2.1294 0.8483
H -3.2915 2.5707 -0.8057
H -2.0884 2.4855 -2.1018
H -0.2992 5.2566 -0.6341
H -0.3742 4.2327 -2.0788
H 0.5284 3.5986 0.6025
H 1.9453 1.2675 0.4874
H 0.6734 1.7934 1.5887

Frequencies (harmonic, cm-1): 23, 40, 51, 70, 88, 94, 108, 124, 142, 159, 169, 174, 192, 219, 232, 235, 250, 272, 278, 308, 310, 318, 352, 368, 404, 412, 422, 440, 470, 476, 500, 511, 526, 530, 580, 593, 615, 625, 627, 693, 705, 727, 740, 748, 762, 776, 808, 837, 840, 870, 891, 902, 925, 939, 949, 970, 976, 981, 990, 1002, 1016, 1026, 1029, 1046, 1074, 1079, 1098, 1105, 1126, 1146, 1159, 1172, 1175, 1187, 1188, 1200, 1206, 1235, 1240, 1257, 1265, 1266, 1285, 1312, 1323, 1330, 1344, 1349, 1354, 1357, 1365, 1380, 1394, 1404, 1426, 1470, 1476, 1484, 1486, 1499, 1516, 1526, 1529, 1529, 1636, 1643, 2683, 2983, 3024, 3036, 3047, 3055, 3095, 3105, 3132, 3137, 3140, 3140, 3145, 3149, 3185, 3194, 3208, 3224, 3229, 3540
Zero-point energy: 912.2 kJ/mol
Entropy at 298.15 K (vibrations below 60 cm^-1 counted as 60): 644.6 J/(mol K)
Rotational constants (GHz): 0.317, 0.162, 0.151

CS[C@@]1(Oc2ccccc2)C[C@@H](S)[C@H]2COCN[C@@]2(C(F)(F)F)C1, C16H20F3NO2S2

44
CS[C@@]1(Oc2ccccc2)C[C@@H](S)[C@H]2COCN[C@@]2(C(F)(F)F)C1 C16H20F3NO2S2
C -0.4604 1.4353 3.3573
S -1.1042 -0.0903 2.6490
C -0.4411 0.0415 0.9378
O 0.8978 0.5117 0.9067
C 1.9780 -0.2773 1.2295
C 1.9705 -1.2980 2.1771
C 3.1522 -1.9885 2.4400
C 4.3317 -1.6657 1.7835
C 4.3303 -0.6317 0.8515
C 3.1607 0.0597 0.5716
C -0.6160 -1.3296 0.2919
C -0.2825 -1.2837 -1.1957
S -0.4455 -2.9367 -1.9610
C -1.1586 -0.2879 -1.9728
C -2.6127 -0.7732 -2.0511
O -3.4569 0.1680 -2.6791
C -3.4752 1.3573 -1.9162
N -2.1930 2.0008 -1.8414
C -1.1051 1.1345 -1.3525
C 0.1745 1.8614 -1.8143
F 0.0713 2.2177 -3.1098
F 0.3951 2.9774 -1.1242
F 1.2772 1.1153 -1.7386
C -1.2415 1.0984 0.1815
H -0.8919 2.3125 2.8827
H -0.7463 1.4228 4.4063
H 0.6233 1.4600 3.2777
H 1.0678 -1.5378 2.7159
H 3.1415 -2.7807 3.1753
H 5.2414 -2.2072 1.9978
H 5.2416 -0.3630 0.3362
H 3.1432 0.8640 -0.1484
H -1.6463 -1.6535 0.4461
H 0.0192 -2.0627 0.7844
H 0.7589 -1.0004 -1.3137
H 0.6398 -3.4553 -1.3764
H -0.7897 -0.2243 -2.9995
H -3.0038 -0.9983 -1.0516
H -2.6665 -1.6836 -2.6435
H -3.8413 1.1326 -0.9100
H -4.1702 2.0331 -2.4053
H -1.9640 2.3335 -2.7680
H -1.0131 2.0863 0.5751
H -2.2901 0.9058 0.3981

Frequencies (harmonic, cm-1): 25, 33, 44, 55, 67, 90, 111, 118, 145, 151, 172, 175, 190, 196, 201, 231, 233, 270, 286, 312, 319, 326, 332, 371, 383, 421, 421, 434, 466, 493, 499, 514, 519, 539, 584, 593, 617, 628, 639, 686, 709, 728, 744, 756, 769, 794, 812, 852, 858, 884, 896, 908, 924, 928, 962, 976, 979, 981, 989, 997, 1003, 1016, 1025, 1045, 1056, 1068, 1102, 1103, 1130, 1148, 1163, 1171, 1172, 1190, 1191, 1197, 1229, 1238, 1250, 1257, 1261, 1276, 1290, 1314, 1322, 1326, 1354, 1357, 1360, 1368, 1380, 1387, 1401, 1402, 1430, 1469, 1475, 1486, 1489, 1490, 1503, 1520, 1528, 1548, 1634, 1646, 2706, 2998, 3025, 3052, 3054, 3068, 3090, 3117, 3120, 3134, 3139, 3141, 3147, 3151, 3185, 3193, 3209, 3220, 3224, 3553
Zero-point energy: 912.9 kJ/mol
Entropy at 298.15 K (vibrations below 60 cm^-1 counted as 60): 650.8 J/(mol K)
Rotational constants (GHz): 0.296, 0.164, 0.162

CS[C@@]1(Oc2ccccc2)C[C@@H](S)[C@H]2COCN[C@]2(C(F)(F)F)C1, C16H20F3NO2S2

44
CS[C@@]1(Oc2ccccc2)C[C@@H](S)[C@H]2COCN[C@]2(C(F)(F)F)C1 C16H20F3NO2S2
C -0.2299 -2.5976 2.9995
S 0.1608 -2.9730 1.2816
C -0.0886 -1.3228 0.5310
O 0.6713 -0.3145 1.2036
C 2.0016 -0.0998 0.9325
C 2.9333 -1.1006 0.6702
C 4.2595 -0.7456 0.4334
C 4.6641 0.5825 0.4726
C 3.7291 1.5722 0.7604
C 2.4023 1.2347 0.9878
C 0.2428 -1.4628 -0.9516
C 0.1613 -0.1209 -1.6894
S 0.0028 -0.3768 -3.4844
C -0.8080 0.8689 -1.0128
C -1.1855 2.0652 -1.8876
O -2.1850 2.8771 -1.2788
C -2.2258 2.6938 0.1162
N -2.6121 1.3591 0.5174
C -2.0051 0.2627 -0.2562
C -3.0891 -0.3257 -1.1689
F -2.6766 -1.4370 -1.8024
F -3.5258 0.5132 -2.1030
F -4.1607 -0.6841 -0.4380
C -1.5430 -0.8774 0.7021
H 0.3492 -1.7396 3.3319
H 0.0607 -3.4725 3.5753
H -1.2922 -2.4158 3.1397
H 2.6344 -2.1368 0.6713
H 4.9801 -1.5241 0.2257
H 5.6957 0.8444 0.2887
H 4.0302 2.6093 0.8042
H 1.6639 1.9902 1.2195
H 1.2278 -1.8984 -1.1059
H -0.4830 -2.1630 -1.3622
H 1.1445 0.3527 -1.6345
H -1.1516 -1.0503 -3.4694
H -0.2156 1.2656 -0.1879
H -1.5749 1.7521 -2.8509
H -0.2811 2.6575 -2.0664
H -2.9632 3.3900 0.5046
H -1.2538 2.9402 0.5526
H -3.6174 1.2725 0.5348
H -1.6751 -0.5078 1.7158
H -2.1722 -1.7570 0.5778

Frequencies (harmonic, cm-1): 34, 38, 57, 58, 60, 83, 107, 121, 140, 154, 165, 174, 184, 206, 229, 244, 249, 258, 268, 292, 308, 327, 333, 352, 374, 415, 425, 455, 468, 482, 502, 510, 515, 553, 576, 603, 618, 635, 642, 673, 709, 712, 736, 742, 754, 761, 789, 844, 850, 869, 895, 914, 924, 945, 965, 974, 980, 986, 987, 1003, 1012, 1018, 1024, 1047, 1064, 1087, 1098, 1118, 1123, 1146, 1157, 1171, 1176, 1179, 1188, 1194, 1214, 1236, 1253, 1264, 1265, 1277, 1300, 1318, 1321, 1336, 1345, 1351, 1356, 1358, 1372, 1379, 1405, 1417, 1430, 1472, 1485, 1488, 1494, 1496, 1521, 1527, 1530, 1534, 1634, 1645, 2724, 3002, 3017, 3044, 3051, 3077, 3081, 3083, 3130, 3134, 3139, 3140, 3147, 3151, 3182, 3189, 3198, 3211, 3224, 3568
Zero-point energy: 912.4 kJ/mol
Entropy at 298.15 K (vibrations below 60 cm^-1 counted as 60): 653.1 J/(mol K)
Rotational constants (GHz): 0.303, 0.172, 0.150